## Isomers of C15H19N4O2P, computed (isolated molecules, 298.15 K, ±0.3 kcal/mol)

{"isomer": "C#CCC(=O)Nc1cnc2c(n1)[C@@H]1OCC[C@@H](P(C)C)[C@@H]1N2", "enthalpy_above_the_lowest_of_these_kcal_per_mol": 0.0}
{"isomer": "C#CCC(=O)Nc1cnc2c(n1)[C@@H]1OCC[C@H](P(C)C)[C@@H]1N2", "enthalpy_above_the_lowest_of_these_kcal_per_mol": 0.2}
{"isomer": "C#CCC(=O)Nc1cnc2c(n1)[C@@H]1OCC[C@H](P(C)C)[C@H]1N2", "enthalpy_above_the_lowest_of_these_kcal_per_mol": 2.6}
{"isomer": "C#CCC(=O)Nc1cnc2c(n1)[C@@H]1OCC[C@@H](P(C)C)[C@H]1N2", "enthalpy_above_the_lowest_of_these_kcal_per_mol": 3.8}